Calculated deprotonation enthalpies (isolated molecules, 298.15 K, from a machine-learned potential, ±3 kJ/mol)

COc1ccc(CC(=O)CC2CC2)cc1

ion formed                    atom  deprotonation enthalpy (kJ/mol)
COc1ccc([CH-]C(=O)CC2CC2)cc1  C     1468.4
COc1ccc(CC(=O)[CH-]C2CC2)cc1  C     1509.9

COc1ccc(CC(=O)CCCO)cc1

ion formed                  atom  deprotonation enthalpy (kJ/mol)
COc1ccc([CH-]C(=O)CCCO)cc1  C     1430.6
COc1ccc(CC(=O)[CH-]CCO)cc1  C     1468.0

COc1ccc(CC(=O)C[SiH3])cc1

ion formed                     atom  deprotonation enthalpy (kJ/mol)
COc1ccc([CH-]C(=O)C[SiH3])cc1  C     1451.9
COc1ccc(CC(=O)[CH-][SiH3])cc1  C     1468.2